Conformers (computed, gas phase, atoms numbered as in the SMILES, hydrogens last, from a machine-learned potential, ±0.004 eV)

CC(=O)COC(F)(F)F

conformer	shape	energy above the lowest (eV)
1	C1-C2-C4-O5 -10°; C2-C4-O5-C6 171°; C4-O5-C6-F7 178°	0.000
2	C1-C2-C4-O5 -14°; C2-C4-O5-C6 -97°; C4-O5-C6-F7 54°	0.009
3	C1-C2-C4-O5 180°; C2-C4-O5-C6 -96°; C4-O5-C6-F7 52°	0.075
4	C1-C2-C4-O5 -180°; C2-C4-O5-C6 -180°; C4-O5-C6-F7 -60°	0.076

CC(=O)CS(C)(=O)=O

conformer	shape	energy above the lowest (eV)
1	C1-C2-C4-S5 -93°; C2-C4-S5-C6 -68°	0.000
2	C1-C2-C4-S5 -50°; C2-C4-S5-C6 -166°	0.117
3	C1-C2-C4-S5 -57°; C2-C4-S5-C6 88°	0.189

CC(=O)Cc1ccncc1

conformer	shape	energy above the lowest (eV)
1	C1-C2-C4-C5 -79°; C2-C4-C5-C6 -65°	0.000
2	C1-C2-C4-C5 -167°; C2-C4-C5-C6 -71°	0.031

CC(=O)NCC(=O)CB(O)O

conformer	shape	energy above the lowest (eV)
1	C1-C2-N4-C5 166°; C2-N4-C5-C6 -74°; N4-C5-C6-O7 -8°; C5-C6-C8-B9 -137°; C6-C8-B9-O10 -28°; hydrogen bond O10-H···O7 1.97 Å	0.000
2	C1-C2-N4-C5 -180°; C2-N4-C5-C6 53°; N4-C5-C6-O7 -150°; C5-C6-C8-B9 -119°; C6-C8-B9-O10 -41°; hydrogen bond O10-H···O7 2.12 Å	0.026
3	C1-C2-N4-C5 176°; C2-N4-C5-C6 -90°; N4-C5-C6-O7 -103°; C5-C6-C8-B9 -95°; C6-C8-B9-O10 -57°; hydrogen bond O11-H···O3 2.28 Å	0.072